Conformers, calculated (gas phase, atoms numbered as in the SMILES, hydrogens last, from a machine-learned potential, ±0.1 kcal/mol)

**O=C(O[C@H]1CCC(O)(O)C1)c1ccnnc1**

{"conformer": "1", "shape": "O1-C2-O3-C4 0°; C2-O3-C4-C5 170°; C6-C7-O8-H22 -178°; C6-C7-O9-H23 63°; O1-C2-C11-C12 1°", "energy_above_the_lowest_kcal_per_mol": 0.00}
{"conformer": "2", "shape": "O1-C2-O3-C4 0°; C2-O3-C4-C5 170°; C6-C7-O8-H22 -66°; C6-C7-O9-H23 -173°; O1-C2-C11-C12 -1°", "energy_above_the_lowest_kcal_per_mol": 0.04}
{"conformer": "3", "shape": "O1-C2-O3-C4 -1°; C2-O3-C4-C5 73°; C6-C7-O8-H22 67°; C6-C7-O9-H23 171°; O1-C2-C11-C12 -1°", "energy_above_the_lowest_kcal_per_mol": 0.40}
{"conformer": "4", "shape": "O1-C2-O3-C4 -3°; C2-O3-C4-C5 172°; C6-C7-O8-H22 -179°; C6-C7-O9-H23 -60°; O1-C2-C11-C12 0°", "energy_above_the_lowest_kcal_per_mol": 0.48}
{"conformer": "5", "shape": "O1-C2-O3-C4 -1°; C2-O3-C4-C5 167°; C6-C7-O8-H22 178°; C6-C7-O9-H23 -61°; O1-C2-C11-C12 -6°", "energy_above_the_lowest_kcal_per_mol": 0.50}

**O=C(O[C@H]1CC[C@H]([N+](=O)[O-])S1)c1ccc(Oc2cc[nH]c2)c(O)c1**

{"conformer": "1", "shape": "O1-C2-O3-C4 -1°; C2-O3-C4-C5 172°; C6-C7-N8-O9 -21°; O1-C2-C12-C13 -1°; C14-C15-O16-C17 -12°", "energy_above_the_lowest_kcal_per_mol": 0.00}
{"conformer": "2", "shape": "O1-C2-O3-C4 -1°; C2-O3-C4-C5 173°; C6-C7-N8-O9 160°; O1-C2-C12-C13 178°; C14-C15-O16-C17 -11°", "energy_above_the_lowest_kcal_per_mol": 0.29}
{"conformer": "3", "shape": "O1-C2-O3-C4 -1°; C2-O3-C4-C5 173°; C6-C7-N8-O9 157°; O1-C2-C12-C13 178°; C14-C15-O16-C17 4°", "energy_above_the_lowest_kcal_per_mol": 0.31}
{"conformer": "4", "shape": "O1-C2-O3-C4 -1°; C2-O3-C4-C5 86°; C6-C7-N8-O9 -20°; O1-C2-C12-C13 0°; C14-C15-O16-C17 10°", "energy_above_the_lowest_kcal_per_mol": 1.43}
{"conformer": "5", "shape": "O1-C2-O3-C4 0°; C2-O3-C4-C5 85°; C6-C7-N8-O9 -18°; O1-C2-C12-C13 -4°; C14-C15-O16-C17 -13°", "energy_above_the_lowest_kcal_per_mol": 1.46}

**O=C(O[C@H]1CC[C@@H]([N+](=O)[O-])S1)c1ccc(Oc2cc[nH]c2)c(O)c1**

{"conformer": "1", "shape": "O1-C2-O3-C4 2°; C2-O3-C4-C5 85°; C6-C7-N8-O9 38°; O1-C2-C12-C13 -175°; C14-C15-O16-C17 8°", "energy_above_the_lowest_kcal_per_mol": 0.00}
{"conformer": "2", "shape": "O1-C2-O3-C4 2°; C2-O3-C4-C5 85°; C6-C7-N8-O9 -144°; O1-C2-C12-C13 -177°; C14-C15-O16-C17 -11°", "energy_above_the_lowest_kcal_per_mol": 0.01}
{"conformer": "3", "shape": "O1-C2-O3-C4 1°; C2-O3-C4-C5 88°; C6-C7-N8-O9 38°; O1-C2-C12-C13 4°; C14-C15-O16-C17 13°", "energy_above_the_lowest_kcal_per_mol": 0.49}
{"conformer": "4", "shape": "O1-C2-O3-C4 -3°; C2-O3-C4-C5 82°; C6-C7-N8-O9 18°; O1-C2-C12-C13 0°; C14-C15-O16-C17 -7°", "energy_above_the_lowest_kcal_per_mol": 1.19}

**O=C(OC1CCC1)[C@H]1CCCN[C@@H]1NO**

{"conformer": "1", "shape": "O1-C2-O3-C4 -6°; C2-O3-C4-C5 -73°; O1-C2-C8-C9 -40°; N12-C13-N14-O15 -63°; C13-N14-O15-H33 -105°; C2 on C8 equatorial; N14 on C13 equatorial", "energy_above_the_lowest_kcal_per_mol": 0.00}
{"conformer": "2", "shape": "O1-C2-O3-C4 1°; C2-O3-C4-C5 -179°; O1-C2-C8-C9 -108°; N12-C13-N14-O15 -80°; C13-N14-O15-H33 106°; C2 on C8 equatorial; N14 on C13 equatorial", "energy_above_the_lowest_kcal_per_mol": 0.99}
{"conformer": "3", "shape": "O1-C2-O3-C4 0°; C2-O3-C4-C5 179°; O1-C2-C8-C9 -118°; N12-C13-N14-O15 64°; C13-N14-O15-H33 -126°; C2 on C8 equatorial; N14 on C13 equatorial; hydrogen bond N14-H···O1 2.20 Å", "energy_above_the_lowest_kcal_per_mol": 1.54}
{"conformer": "4", "shape": "O1-C2-O3-C4 5°; C2-O3-C4-C5 -79°; O1-C2-C8-C9 128°; N12-C13-N14-O15 164°; C13-N14-O15-H33 114°; C2 on C8 equatorial; N14 on C13 equatorial", "energy_above_the_lowest_kcal_per_mol": 1.85}
{"conformer": "5", "shape": "O1-C2-O3-C4 -3°; C2-O3-C4-C5 180°; O1-C2-C8-C9 -47°; N12-C13-N14-O15 165°; C13-N14-O15-H33 117°; C2 on C8 equatorial; N14 on C13 equatorial", "energy_above_the_lowest_kcal_per_mol": 2.20}

**O=C(OC1CCC1)[C@H]1CCCS[C@H]2CCCS[C@H]21**

{"conformer": "1", "shape": "O1-C2-O3-C4 -3°; C2-O3-C4-C5 180°; O1-C2-C8-C9 0°; S12 on C13 axial; C8 on C18 equatorial", "energy_above_the_lowest_kcal_per_mol": 0.00}
{"conformer": "2", "shape": "O1-C2-O3-C4 1°; C2-O3-C4-C5 176°; O1-C2-C8-C9 -163°; S12 on C13 axial; C8 on C18 equatorial", "energy_above_the_lowest_kcal_per_mol": 2.28}
{"conformer": "3", "shape": "O1-C2-O3-C4 3°; C2-O3-C4-C5 -76°; O1-C2-C8-C9 -173°; S12 on C13 equatorial; C8 on C18 axial", "energy_above_the_lowest_kcal_per_mol": 2.34}
{"conformer": "4", "shape": "O1-C2-O3-C4 1°; C2-O3-C4-C5 -75°; O1-C2-C8-C9 -138°; S12 on C13 axial; C8 on C18 equatorial", "energy_above_the_lowest_kcal_per_mol": 2.35}
{"conformer": "5", "shape": "O1-C2-O3-C4 -6°; C2-O3-C4-C5 -178°; O1-C2-C8-C9 10°; S12 on C13 equatorial; C8 on C18 axial", "energy_above_the_lowest_kcal_per_mol": 3.13}

**O=C(O[C@H]1CC[C@]2(/C=N\O)CC[C@H]12)[C@@H]1CCCCS1**

{"conformer": "1", "shape": "O1-C2-O3-C4 -6°; C2-O3-C4-C5 170°; C6-C7-C8-N9 -76°; C8-N9-O10-H26 -179°; O1-C2-C14-C15 -109°; C2 on C14 equatorial", "energy_above_the_lowest_kcal_per_mol": 0.00}
{"conformer": "2", "shape": "O1-C2-O3-C4 -5°; C2-O3-C4-C5 169°; C6-C7-C8-N9 -75°; C8-N9-O10-H26 -179°; O1-C2-C14-C15 107°; C2 on C14 equatorial", "energy_above_the_lowest_kcal_per_mol": 0.33}
{"conformer": "3", "shape": "O1-C2-O3-C4 -1°; C2-O3-C4-C5 174°; C6-C7-C8-N9 170°; C8-N9-O10-H26 -178°; O1-C2-C14-C15 -94°; C2 on C14 axial", "energy_above_the_lowest_kcal_per_mol": 3.52}
{"conformer": "4", "shape": "O1-C2-O3-C4 -1°; C2-O3-C4-C5 76°; C6-C7-C8-N9 -77°; C8-N9-O10-H26 -179°; O1-C2-C14-C15 -101°; C2 on C14 equatorial", "energy_above_the_lowest_kcal_per_mol": 3.70}